Reaction enthalpies from bond strengths (computed, gas phase, 298.15 K, bond dissociation enthalpies in kJ/mol, machine-learned potential, ±2 kJ/mol)

CCC(=O)C(C)=O + CCl → C + CCC(=O)C(=O)CCl: ΔH 2.1 kJ/mol
  broken: H-C in CCC(=O)C(C)=O 398.0, C-Cl in CCl 349.7
  formed: H-C in C 438.0, C-Cl in CCC(=O)C(=O)CCl 307.6

CC(C)OC(=O)CCF + S → FCS + CC(=O)OC(C)C: ΔH 19.0 kJ/mol
  broken: C-C in CC(C)OC(=O)CCF 367.9, S-H in S 380.5
  formed: C-S in FCS 317.3, C-H in CC(=O)OC(C)C 412.1

CC1CCC1 + N → CN + C1CCC1: ΔH 57.1 kJ/mol
  broken: C-C in CC1CCC1 378.5, N-H in N 448.6
  formed: C-N in CN 352.4, C-H in C1CCC1 417.6